Bond dissociation enthalpies (calculated, gas phase, 298.15 K, some bonds left out, from a machine-learned potential, ±0.02 eV):

CC(C)COC(=O)C(N)C(C)C

bond: radicals formed; bond dissociation enthalpy (eV)
C-C: [CH3] + C[CH]COC(=O)C(N)C(C)C; 3.870
C-C: C[CH]C + [CH2]OC(=O)C(N)C(C)C; 3.839
C-O: CC(C)C[O] + CC(C)C(N)[C]=O; 4.312
C-C: CC(C)CO[C]=O + CC(C)[CH]N; 3.754
C-N: CC(C)[CH]C(=O)OCC(C)C + [NH2]; 3.509
C-C: CC(C)COC(=O)[CH]N + C[CH]C; 3.004
C-C: C[CH]C(N)C(=O)OCC(C)C + [CH3]; 3.859
C-H: [CH2]C(C)COC(=O)C(N)C(C)C + [H]; 4.429
C-H: C[C](C)COC(=O)C(N)C(C)C + [H]; 4.250
C-H: CC(C)[CH]OC(=O)C(N)C(C)C + [H]; 4.267
C-H: CC(C)COC(=O)[C](N)C(C)C + [H]; 3.472
N-H: CC(C)COC(=O)C([NH])C(C)C + [H]; 4.343
C-H: C[C](C)C(N)C(=O)OCC(C)C + [H]; 4.213
C-H: [CH2]C(C)C(N)C(=O)OCC(C)C + [H]; 4.439

CC(C)COC(=O)C(N)C(F)(F)F

C-C: [CH3] + C[CH]COC(=O)C(N)C(F)(F)F; 3.884
C-C: C[CH]C + [CH2]OC(=O)C(N)C(F)(F)F; 3.886
C-O: [CH2]C(C)C + NC(C([O])=O)C(F)(F)F; 4.031
C-O: CC(C)C[O] + NC([C]=O)C(F)(F)F; 4.390
C-C: CC(C)CO[C]=O + N[CH]C(F)(F)F; 3.574
C-N: CC(C)COC(=O)[CH]C(F)(F)F + [NH2]; 3.735
C-C: CC(C)COC(=O)[CH]N + F[C](F)F; 3.382
C-F: CC(C)COC(=O)C(N)[C](F)F + [F]; 5.497
C-H: [CH2]C(C)COC(=O)C(N)C(F)(F)F + [H]; 4.447
C-H: C[C](C)COC(=O)C(N)C(F)(F)F + [H]; 4.196
C-H: CC(C)[CH]OC(=O)C(N)C(F)(F)F + [H]; 4.297
C-H: CC(C)COC(=O)[C](N)C(F)(F)F + [H]; 3.555
N-H: CC(C)COC(=O)C([NH])C(F)(F)F + [H]; 4.501

CC(C)COC(=O)C(N)C(N)=O

C-C: [CH3] + C[CH]COC(=O)C(N)C(N)=O; 3.856
C-C: C[CH]C + [CH2]OC(=O)C(N)C(N)=O; 3.889
C-O: [CH2]C(C)C + NC(=O)C(N)C([O])=O; 3.995
C-O: CC(C)C[O] + NC(=O)C(N)[C]=O; 4.411
C-C: CC(C)CO[C]=O + N[CH]C(N)=O; 3.270
C-N: CC(C)COC(=O)[CH]C(N)=O + [NH2]; 3.429
C-C: CC(C)COC(=O)[CH]N + N[C]=O; 2.993
C-N: CC(C)COC(=O)C(N)[C]=O + [NH2]; 4.417
C-H: [CH2]C(C)COC(=O)C(N)C(N)=O + [H]; 4.446
C-H: C[C](C)COC(=O)C(N)C(N)=O + [H]; 4.171
C-H: CC(C)[CH]OC(=O)C(N)C(N)=O + [H]; 4.305
C-H: CC(C)COC(=O)[C](N)C(N)=O + [H]; 3.096
N-H: CC(C)COC(=O)C([NH])C(N)=O + [H]; 4.428
N-H: CC(C)COC(=O)C(N)C([NH])=O + [H]; 4.983

CC(C)COC(=O)C(N)C1CC1

C-C: [CH3] + C[CH]COC(=O)C(N)C1CC1; 3.856
C-C: C[CH]C + [CH2]OC(=O)C(N)C1CC1; 3.848
C-O: CC(C)C[O] + NC([C]=O)C1CC1; 4.330
C-C: CC(C)CO[C]=O + N[CH]C1CC1; 3.697
C-N: CC(C)COC(=O)[CH]C1CC1 + [NH2]; 3.341
C-C: CC(C)COC(=O)[CH]N + [CH]1CC1; 3.464
C-H: [CH2]C(C)COC(=O)C(N)C1CC1 + [H]; 4.436
C-H: C[C](C)COC(=O)C(N)C1CC1 + [H]; 4.230
C-H: CC(C)[CH]OC(=O)C(N)C1CC1 + [H]; 4.283
C-H: CC(C)COC(=O)[C](N)C1CC1 + [H]; 3.411
N-H: CC(C)COC(=O)C([NH])C1CC1 + [H]; 4.390
C-H: CC(C)COC(=O)C(N)[C]1CC1 + [H]; 4.657
C-H: CC(C)COC(=O)C(N)C1[CH]C1 + [H]; 4.737

CC(C)COC(=O)C(N)CO

C-C: [CH3] + C[CH]COC(=O)C(N)CO; 3.901
C-C: C[CH]C + [CH2]OC(=O)C(N)CO; 3.858
C-O: CC(C)C[O] + NC([C]=O)CO; 4.359
C-C: CC(C)CO[C]=O + N[CH]CO; 3.803
C-N: CC(C)COC(=O)[CH]CO + [NH2]; 3.592
C-C: CC(C)COC(=O)[CH]N + [CH2]O; 3.052
C-O: [CH2]C(N)C(=O)OCC(C)C + [OH]; 4.211
C-H: [CH2]C(C)COC(=O)C(N)CO + [H]; 4.430
C-H: C[C](C)COC(=O)C(N)CO + [H]; 4.238
C-H: CC(C)[CH]OC(=O)C(N)CO + [H]; 4.280
C-H: CC(C)COC(=O)[C](N)CO + [H]; 3.550
N-H: CC(C)COC(=O)C([NH])CO + [H]; 4.477
C-H: CC(C)COC(=O)C(N)[CH]O + [H]; 4.149
O-H: CC(C)COC(=O)C(N)C[O] + [H]; 4.656

CC(C)COC(=O)C(N)Cc1ccccc1

C-C: [CH3] + C[CH]COC(=O)C(N)Cc1ccccc1; 3.874
C-C: C[CH]C + [CH2]OC(=O)C(N)Cc1ccccc1; 3.900
C-O: CC(C)C[O] + NC([C]=O)Cc1ccccc1; 4.341
C-C: CC(C)CO[C]=O + N[CH]Cc1ccccc1; 3.775
C-N: CC(C)COC(=O)[CH]Cc1ccccc1 + [NH2]; 3.550
C-C: CC(C)COC(=O)[CH]N + [CH2]c1ccccc1; 2.623
C-C: [CH2]C(N)C(=O)OCC(C)C + [c]1ccccc1; 4.549
C-H: [CH2]C(C)COC(=O)C(N)Cc1ccccc1 + [H]; 4.437
C-H: C[C](C)COC(=O)C(N)Cc1ccccc1 + [H]; 4.222
C-H: CC(C)[CH]OC(=O)C(N)Cc1ccccc1 + [H]; 4.289
C-H: CC(C)COC(=O)[C](N)Cc1ccccc1 + [H]; 3.468
N-H: CC(C)COC(=O)C([NH])Cc1ccccc1 + [H]; 4.392
C-H: CC(C)COC(=O)C(N)[CH]c1ccccc1 + [H]; 3.989
C-H: CC(C)COC(=O)C(N)Cc1[c]cccc1 + [H]; 4.906
C-H: CC(C)COC(=O)C(N)Cc1c[c]ccc1 + [H]; 4.877
C-H: CC(C)COC(=O)C(N)Cc1cc[c]cc1 + [H]; 4.893